Conformers of NS(=O)(=O)c1ccc2nc(B(O)O)cnc2c1 (calculated, isolated molecules, atoms numbered as in the SMILES, hydrogens last, from a machine-learned potential, ±0.4 kJ/mol)

| conformer | shape | energy above the lowest (kJ/mol) |
| --- | --- | --- |
| 1 | H18-N1-S2-O3 -142°; N1-S2-C5-C6 74°; N9-C10-B11-O12 179°; C10-B11-O12-H22 180°; C10-B11-O13-H23 0°; hydrogen bond O13-H···N9 2.29 Å | 0.00 |
| 2 | H18-N1-S2-O3 48°; N1-S2-C5-C6 -83°; N9-C10-B11-O12 -180°; C10-B11-O12-H22 180°; C10-B11-O13-H23 0°; hydrogen bond O13-H···N9 2.29 Å | 1.17 |
| 3 | H18-N1-S2-O3 47°; N1-S2-C5-C6 -83°; N9-C10-B11-O12 -180°; C10-B11-O12-H22 0°; C10-B11-O13-H23 0°; hydrogen bond O13-H···N9 2.23 Å | 17.71 |
| 4 | H18-N1-S2-O3 141°; N1-S2-C5-C6 -75°; N9-C10-B11-O12 178°; C10-B11-O12-H22 180°; C10-B11-O13-H23 180° | 30.89 |
| 5 | H18-N1-S2-O3 48°; N1-S2-C5-C6 -82°; N9-C10-B11-O12 4°; C10-B11-O12-H22 -179°; C10-B11-O13-H23 -180° | 31.52 |